Reaction thermochemistry, computed (isolated molecules, 298.15 K, ±3 kJ/mol)

reaction: heat of reaction (kJ/mol), Gibbs energy of reaction (kJ/mol)
FC1(Cl)COC2COCC21 + Cl (hydrogen chloride) ⇌ FC1COC2COCC12 + ClCl (chlorine): 126.9, 123.0
FC1COC2(Cl)COCC12 + Cl (hydrogen chloride) ⇌ FC1COC2COCC12 + ClCl (chlorine): 132.2, 128.8